A relaxed molecule: calculated positions (Å); atoms in the order of the SMILES, hydrogens last

| atom | x (Å) | y (Å) | z (Å) |
| --- | --- | --- | --- |
| O1 | 3.134 | 2.276 | 1.160 |
| B2 | 1.884 | 2.044 | 1.631 |
| O3 | 1.586 | 2.218 | 2.945 |
| C4 | 0.765 | 1.535 | 0.657 |
| O5 | -0.547 | 1.455 | 1.282 |
| C6 | 0.101 | 0.240 | 0.932 |
| C7 | -0.505 | -0.562 | -0.158 |
| C8 | -1.379 | 0.021 | -1.074 |
| C9 | -1.913 | -0.738 | -2.108 |
| C10 | -1.579 | -2.084 | -2.234 |
| C11 | -0.714 | -2.670 | -1.318 |
| C12 | -0.183 | -1.911 | -0.281 |
| H13 | 3.731 | 2.568 | 1.853 |
| H14 | 0.645 | 2.068 | 3.087 |
| H15 | 0.724 | 1.856 | -0.378 |
| H16 | 0.457 | -0.335 | 1.783 |
| H17 | -1.644 | 1.063 | -0.961 |
| H18 | -2.594 | -0.282 | -2.812 |
| H19 | -1.998 | -2.672 | -3.038 |
| H20 | -0.456 | -3.716 | -1.406 |
| H21 | 0.487 | -2.368 | 0.437 |

Bonds of each atom but hydrogen, with their lengths:
O1: B2 1.356, H13 0.960
B2: O1 1.356, O3 1.359, C4 1.568
O3: B2 1.359, H14 0.963
C4: B2 1.568, O5 1.455, C6 1.481, H15 1.084
O5: C4 1.455, C6 1.421
C6: C4 1.481, O5 1.421, C7 1.483, H16 1.087
C7: C6 1.483, C8 1.394, C12 1.392
C8: C7 1.394, C9 1.389, H17 1.081
C9: C8 1.389, C10 1.393, H18 1.080
C10: C9 1.393, C11 1.389, H19 1.081
C11: C10 1.389, C12 1.390, H20 1.081
C12: C7 1.392, C11 1.390, H21 1.083

Aromatic bonds: C7:C8, C7:C12, C8:C9, C9:C10, C10:C11, C11:C12

SMILES: OB(O)[C@@H]1O[C@H]1c1ccccc1